Reaction thermochemistry, calculated (gas phase, 298.15 K, machine-learned potential, ±3 kJ/mol)

| reaction | type | ΔH (kJ/mol) |
| --- | --- | --- |
| OB(O)N1CCCNC1 + chlorine, ClCl ⇌ OB(O)N1CCC(Cl)NC1 + hydrogen chloride, Cl | chlorination of a saturated carbon | -146 |
| OB(O)N1CCCNC1 + chlorine, ClCl ⇌ OB(O)N1CNCC(Cl)C1 + hydrogen chloride, Cl | chlorination of a saturated carbon | -132 |
| ClC1CCc2ncoc21 + chlorine, ClCl ⇌ ClC1Cc2ncoc2C1Cl + hydrogen chloride, Cl | chlorination of a saturated carbon | -118 |
| ClC1CCc2ncoc21 + chlorine, ClCl ⇌ ClC1(Cl)CCc2ncoc21 + hydrogen chloride, Cl | chlorination of a saturated carbon | -108 |
| ClC1CCc2ncoc21 + nitric acid, O[N+](=O)[O-] ⇌ O=[N+]([O-])c1nc2c(o1)C(Cl)CC2 + water, O | nitration of the aromatic ring with nitric acid | -79 |
| ClC1CCc2ncoc21 + water, O ⇌ OC1CCc2ncoc21 + hydrogen chloride, Cl | exchange of chlorine for hydroxyl | 21 |
| C1=CC(C2CC2)CO1 + hydrogen bromide, Br ⇌ BrC1COCC1C1CC1 | addition of hydrogen bromide to the C=C bond | -54 |
| C1=CC(C2CC2)CO1 + hydrogen, [H][H] ⇌ CCCC1C=COC1 | opening of the three-membered ring with hydrogen | -150 |
| C1=CC(C2CC2)CO1 + water, O ⇌ OC1COCC1C1CC1 | addition of water to the C=C bond | -27 |
| C1=CC(C2CC2)CO1 + chlorine, ClCl ⇌ ClC1(C2C=COC2)CC1 + hydrogen chloride, Cl | chlorination of a saturated carbon | -129 |
| CNCS(C)(=O)=O + chlorine, ClCl ⇌ CNCS(=O)(=O)CCl + hydrogen chloride, Cl | chlorination of a saturated carbon | -97 |
| CNCS(C)(=O)=O + chlorine, ClCl ⇌ CNC(Cl)S(C)(=O)=O + hydrogen chloride, Cl | chlorination of a saturated carbon | -124 |